Deprotonation enthalpies of SCC=Cc1cccc(Br)c1 (calculated, gas phase, 298.15 K, from a machine-learned potential, ±0.5 kcal/mol)

ion formed: atom; deprotonation enthalpy (kcal/mol)
[S-]CC=Cc1cccc(Br)c1: S; 344.7